Distorted molecules: calculated positions (Å) and forces (kcal/mol/Å, ±0.2); atoms in the order of the SMILES, hydrogens last

# C(=C/Oc1ccccc1)/C=N\c1ccncc1

Energy above the relaxed shape: 59.0 kcal/mol

29
positions, forces
C -0.066 -0.166 0.650 -48.6 -41.9 94.1
C 0.646 0.323 -0.280 32.7 59.2 -71.7
O 0.230 1.395 -1.049 -17.3 -39.9 27.6
C 0.750 1.479 -2.289 12.2 128.3 9.1
C 1.303 0.554 -3.084 -50.7 -155.9 102.4
C 1.828 0.718 -4.252 62.5 54.4 -128.5
C 1.952 2.089 -4.764 -0.7 -66.4 25.8
C 1.536 3.107 -4.001 -60.9 -63.6 112.9
C 0.886 2.811 -2.676 25.6 -1.2 -77.1
C -1.413 0.306 1.014 22.2 -25.2 -27.6
N -2.130 -0.239 1.883 -28.7 17.2 43.7
C -1.692 -1.137 2.839 -5.8 -5.7 -31.8
C -1.092 -0.803 4.026 33.2 -0.1 24.4
C -0.646 -1.944 4.889 -19.4 93.2 -31.5
N -0.852 -3.195 4.654 -20.5 8.0 -37.1
C -1.535 -3.360 3.458 21.0 -125.8 32.3
C -1.942 -2.488 2.518 1.8 1.7 28.9
H 0.354 -0.983 1.276 -6.7 17.7 -12.0
H 1.651 0.080 -0.461 25.4 -16.5 -6.9
H 1.124 -0.526 -2.649 15.8 41.4 -26.1
H 2.232 -0.113 -4.876 -12.3 17.4 17.4
H 2.377 2.294 -5.687 16.8 0.8 -37.4
H 1.487 4.069 -4.268 7.2 77.2 -28.6
H 0.452 3.613 -2.113 1.0 3.9 7.1
H -1.929 0.995 0.394 -0.5 18.2 -16.5
H -0.819 0.320 4.208 -12.9 -56.6 0.0
H -0.134 -1.624 5.751 15.1 -1.5 26.6
H -1.623 -4.519 3.349 -8.8 51.8 -11.8
H -2.494 -2.876 1.681 1.2 10.0 -7.6

# N#CCOC(=O)/C=C\OC(F)(F)F

Energy above the relaxed shape: 132.9 kcal/mol

17
positions, forces
N -0.063 -0.617 5.379 -0.8 -17.4 -149.0
C -0.117 -0.789 4.164 -5.4 8.2 167.9
C -0.444 -1.159 2.829 -43.3 118.4 -8.2
O 0.058 -0.085 1.929 -21.6 -19.2 127.0
C -0.430 -0.190 0.778 172.3 103.3 -139.8
O -0.708 -1.064 0.071 -93.8 -100.8 -11.7
C 0.666 0.816 -0.059 -113.9 -76.7 -111.5
C 0.567 1.060 -1.447 3.5 -68.5 203.4
O 0.048 0.138 -2.166 1.1 -60.7 -32.6
C 0.102 0.317 -3.453 39.5 78.4 -20.4
F 1.566 0.560 -3.992 -101.9 -22.2 34.6
F -0.508 -0.617 -3.998 -0.7 -70.3 -53.9
F -0.602 1.419 -3.725 22.7 22.0 -20.9
H -0.172 -1.991 2.433 75.4 -127.2 -35.9
H -1.474 -1.300 2.537 -24.8 17.8 25.4
H 0.883 1.641 0.360 48.6 128.5 84.0
H 0.951 1.919 -1.723 43.1 86.6 -58.7

# CP(C)CNC(=O)[C@@H](N)CCl

Energy above the relaxed shape: 13.3 kcal/mol

25
positions, forces
C 0.326 -0.892 -2.363 -14.2 20.7 40.5
P -1.067 -1.964 -1.734 17.9 7.8 -12.1
C -0.142 -2.913 -0.485 -10.7 -3.7 -31.4
C -1.870 -0.770 -0.618 -32.6 34.7 -11.5
N -1.097 -0.073 0.357 10.1 -4.1 4.8
C -0.652 1.187 0.205 13.2 -51.3 71.9
O -0.884 1.855 -0.732 -12.6 58.0 -68.3
C 0.149 1.703 1.429 43.3 -1.4 -32.7
N 0.610 0.653 2.340 -81.4 49.1 35.9
C 1.339 2.562 0.844 1.0 -9.0 47.8
Cl 2.571 1.506 0.073 -7.2 4.8 2.4
H 1.021 -1.436 -2.933 16.9 -20.2 -20.3
H 0.902 -0.401 -1.539 -12.2 -10.7 -9.4
H -0.084 -0.084 -2.950 -3.7 3.2 -7.5
H 0.474 -2.330 0.111 22.8 32.1 29.4
H 0.520 -3.567 -1.001 8.5 -19.5 -10.4
H -0.818 -3.465 0.107 -16.4 -18.5 16.4
H -2.350 0.044 -1.224 9.2 -18.9 4.3
H -2.701 -1.251 -0.105 -0.9 -6.7 -0.4
H -0.824 -0.527 1.195 5.7 -8.0 15.1
H -0.501 2.386 1.938 -8.4 8.0 10.1
H 1.426 0.269 2.045 67.4 -28.7 -24.6
H 0.745 1.091 3.257 1.6 -12.9 -11.7
H 1.863 3.116 1.676 -12.8 -15.4 -21.2
H 0.971 3.250 0.125 -4.4 10.5 -17.0

# CC(C)c1cccc(C(C)(C)C)c1

Energy above the relaxed shape: 174.6 kcal/mol

33
positions, forces
C -2.138 2.224 1.503 -104.4 -4.0 -33.1
C -2.474 1.533 0.093 153.4 91.5 47.6
C -2.009 2.656 -0.908 -236.8 -69.0 -81.7
C -1.716 0.274 0.035 39.7 31.3 -15.4
C -2.357 -0.890 -0.172 314.2 -105.3 13.0
C -1.644 -2.222 -0.198 77.3 97.2 -6.3
C -0.087 -2.152 -0.186 -150.9 74.3 -11.9
C 0.524 -0.850 -0.200 -57.7 -9.8 70.1
C 2.027 -0.907 -0.020 -26.4 -8.0 -56.6
C 2.634 0.407 0.055 -280.7 140.6 36.6
C 2.499 -1.691 1.114 -123.6 -90.7 67.8
C 2.508 -1.606 -1.301 55.2 117.7 -46.4
C -0.317 0.347 0.099 63.0 -45.3 -46.2
H -2.815 3.099 1.583 10.7 -2.7 -5.1
H -2.489 1.629 2.325 17.8 -14.4 12.4
H -1.179 2.580 1.464 57.0 9.3 12.3
H -3.429 1.436 -0.013 -131.5 -20.6 -12.4
H -1.101 2.856 -1.049 170.4 44.7 -0.8
H -2.760 3.535 -1.002 37.2 -25.3 23.1
H -2.266 2.226 -2.037 13.3 13.3 54.8
H -3.228 -0.984 -0.179 -310.0 -18.5 -7.5
H -2.203 -3.140 -0.347 5.4 2.1 3.9
H 0.335 -3.074 -0.328 36.5 -40.9 -3.5
H 2.305 1.019 1.165 18.4 -43.5 -69.4
H 3.527 0.478 0.052 267.3 5.8 -2.2
H 2.270 1.282 -0.755 15.3 -60.1 40.1
H 2.107 -1.379 2.127 19.8 7.0 -24.6
H 3.496 -1.823 1.051 77.1 -9.0 6.5
H 1.960 -2.821 1.107 39.1 62.1 -6.9
H 3.663 -1.561 -1.353 -39.9 -11.8 3.0
H 2.178 -0.817 -2.157 15.2 -50.7 34.2
H 2.120 -2.543 -1.480 -16.4 -44.4 -7.6
H 0.267 1.307 0.032 -25.0 -22.6 12.2

# CC(=O)O[C@@H]1CCOC1=O

Energy above the relaxed shape: 57.7 kcal/mol

18
positions, forces
C 2.733 -1.428 -0.455 -44.0 -143.1 62.8
C 1.392 -0.969 -0.703 24.2 -29.2 -28.3
O 0.961 -0.888 -1.799 -34.1 13.7 -49.6
O 0.713 -0.714 0.380 57.4 -14.7 60.0
C -0.482 -0.241 0.196 -149.5 81.5 -7.4
C -0.677 1.220 -0.305 65.4 40.9 -40.7
C -1.977 1.628 0.164 -118.0 45.2 19.1
O -2.197 0.943 1.387 -8.7 -32.3 33.2
C -1.406 -0.164 1.511 46.6 97.9 -146.9
O -1.263 -0.865 2.382 -7.0 -88.1 128.6
H 3.173 -0.746 0.098 65.3 72.7 57.1
H 2.614 -2.440 0.382 7.8 67.5 -54.7
H 3.253 -1.824 -1.265 15.0 -1.9 -32.1
H -1.125 -0.813 -0.454 3.4 -18.2 -14.5
H 0.034 1.946 0.169 -0.4 -23.3 -5.6
H -0.642 1.482 -1.414 8.5 -23.9 28.7
H -2.256 2.740 0.498 32.5 -46.9 -27.6
H -2.871 1.370 -0.527 35.6 2.3 18.1

# Cc1ccc(C[C@@H](Cl)C(F)F)cc1

Energy above the relaxed shape: 119.5 kcal/mol

24
positions, forces
C -3.761 0.255 -0.162 -44.6 34.4 42.4
C -2.271 0.305 -0.190 -160.8 142.1 319.8
C -1.535 0.962 0.987 -184.6 -11.3 23.3
C -0.279 1.146 0.975 100.2 -1.9 -17.2
C 0.372 0.633 -0.204 143.7 58.9 84.4
C 1.970 0.809 -0.005 13.0 -106.1 -154.6
C 2.771 -0.463 0.512 -87.5 -31.2 -4.5
Cl 2.429 -0.484 2.283 3.0 -15.2 -2.0
C 2.392 -1.991 -0.201 -57.0 105.7 95.5
F 2.563 -1.759 -1.526 1.6 -35.0 19.0
F 3.185 -2.934 0.400 -17.7 17.7 -39.9
C -0.198 0.126 -1.266 0.3 -51.3 -28.2
C -1.601 -0.092 -1.071 167.9 -109.5 -350.6
H -4.105 -0.575 -0.747 -8.0 -10.2 -2.8
H -4.264 0.248 0.906 31.2 -10.4 -44.0
H -4.253 1.183 -0.578 19.2 -18.4 1.6
H -2.173 1.310 1.885 21.0 -14.9 -36.8
H 0.316 1.577 1.799 -11.5 -6.4 -15.5
H 2.377 1.618 0.474 5.5 48.9 30.2
H 2.480 0.837 -1.209 -35.2 7.3 72.7
H 3.788 -0.408 0.428 60.3 15.1 -7.5
H 1.230 -2.031 0.224 64.7 -23.2 -45.2
H 0.422 -0.333 -2.109 -28.4 21.1 26.8
H -2.072 -0.387 -2.065 3.7 -6.3 33.3